Computed heats of reaction (isolated molecules, 298.15 K, from a machine-learned potential, ±0.6 kcal/mol):

{"reaction": "N#CCC(=CO)C1CC1 + hydrogen bromide (Br) → N#CCC(C(O)Br)C1CC1", "reaction_enthalpy_kcal_per_mol": -16.2, "gibbs_energy_of_reaction_kcal_per_mol": -5.4, "log10_k": 4.0}
{"reaction": "N#CCC(=CO)C1CC1 + water (O) → NC(=O)CC(=CO)C1CC1", "reaction_enthalpy_kcal_per_mol": -20.5, "gibbs_energy_of_reaction_kcal_per_mol": -8.9, "log10_k": 6.5}
{"reaction": "N#CCC(=CO)C1CC1 + water (O) → N#CCC(C(O)O)C1CC1", "reaction_enthalpy_kcal_per_mol": -15.1, "gibbs_energy_of_reaction_kcal_per_mol": -3.5, "log10_k": 2.6}
{"reaction": "N#CCC(=CO)C1CC1 + hydrogen ([H][H]) → CC(C)C(=CO)CC#N", "reaction_enthalpy_kcal_per_mol": -35.2, "gibbs_energy_of_reaction_kcal_per_mol": -27.7, "log10_k": 20.3}
{"reaction": "N#CCC(=CO)C1CC1 + hydrogen chloride (Cl) → N#CCC(Cl)(CO)C1CC1", "reaction_enthalpy_kcal_per_mol": -12.7, "gibbs_energy_of_reaction_kcal_per_mol": -1.5, "log10_k": 1.1}
{"reaction": "N#CCC(=CO)C1CC1 + water (O) → N#CCC(O)(CO)C1CC1", "reaction_enthalpy_kcal_per_mol": -9.2, "gibbs_energy_of_reaction_kcal_per_mol": 2.4, "log10_k": -1.8}
{"reaction": "N#CCC(=CO)C1CC1 + hydrogen ([H][H]) → CCCC(=CO)CC#N", "reaction_enthalpy_kcal_per_mol": -35.0, "gibbs_energy_of_reaction_kcal_per_mol": -27.8, "log10_k": 20.4}
{"reaction": "N#CCC(=CO)C1CC1 + methane (C) → methylcyclopropane (CC1CC1) + N#CCC=CO", "reaction_enthalpy_kcal_per_mol": 6.8, "gibbs_energy_of_reaction_kcal_per_mol": 4.6, "log10_k": -3.4}